**Bond lengths and angles, calculated (gas phase, atoms numbered as in the SMILES, hydrogens last)**

**CC(C)(C)CC(=O)OCS**

| bond | length (Å) |
| --- | --- |
| C1-C2 | 1.527 |
| C2-C3 | 1.526 |
| C2-C4 | 1.527 |
| C2-C5 | 1.544 |
| C5-C6 | 1.500 |
| C6=O7 | 1.206 |
| C6-O8 | 1.352 |
| O8-C9 | 1.427 |
| C9-S10 | 1.800 |
| C1-H11 | 1.091 |
| C1-H12 | 1.090 |
| C1-H13 | 1.091 |
| C3-H14 | 1.091 |
| C3-H15 | 1.091 |
| C3-H16 | 1.089 |
| C4-H17 | 1.091 |
| C4-H18 | 1.091 |
| C4-H19 | 1.091 |
| C5-H20 | 1.089 |
| C5-H21 | 1.090 |
| C9-H22 | 1.084 |
| C9-H23 | 1.085 |
| S10-H24 | 1.337 |

| angle | value (degrees) |
| --- | --- |
| C1-C2-C3 | 109.8 |
| C1-C2-C4 | 109.4 |
| C1-C2-C5 | 110.5 |
| C3-C2-C4 | 109.3 |
| C3-C2-C5 | 110.6 |
| C4-C2-C5 | 107.1 |
| C2-C5-C6 | 113.2 |
| C5-C6-O7 | 125.6 |
| C5-C6-O8 | 111.7 |
| O7-C6-O8 | 122.7 |
| C6-O8-C9 | 114.8 |
| O8-C9-S10 | 114.1 |

**C[C@H](CC=O)c1ccncc1/C=C\CNc1ccccc1**

| bond | length (Å) |
| --- | --- |
| C1-C2 | 1.531 |
| C2-C3 | 1.525 |
| C3-C4 | 1.502 |
| C4=O5 | 1.208 |
| C2-C6 | 1.512 |
| C6:C7 | 1.395 |
| C7:C8 | 1.387 |
| C8:N9 | 1.336 |
| N9:C10 | 1.332 |
| C10:C11 | 1.399 |
| C11-C12 | 1.477 |
| C12=C13 | 1.340 |
| C13-C14 | 1.515 |
| C14-N15 | 1.447 |
| N15-C16 | 1.388 |
| C16:C17 | 1.399 |
| C17:C18 | 1.391 |
| C18:C19 | 1.390 |
| C19:C20 | 1.393 |
| C20:C21 | 1.387 |
| C11:C6 | 1.404 |
| C21:C16 | 1.402 |
| C1-H22 | 1.089 |
| C1-H23 | 1.089 |
| C1-H24 | 1.090 |
| C2-H25 | 1.092 |
| C3-H26 | 1.094 |
| C3-H27 | 1.093 |
| C4-H28 | 1.105 |
| C7-H29 | 1.082 |
| C8-H30 | 1.082 |
| C10-H31 | 1.085 |
| C12-H32 | 1.083 |
| C13-H33 | 1.085 |
| C14-H34 | 1.091 |
| C14-H35 | 1.091 |
| N15-H36 | 1.006 |
| C17-H37 | 1.080 |
| C18-H38 | 1.082 |
| C19-H39 | 1.080 |
| C20-H40 | 1.081 |
| C21-H41 | 1.083 |

| angle | value (degrees) |
| --- | --- |
| C1-C2-C3 | 111.8 |
| C1-C2-C6 | 111.4 |
| C3-C2-C6 | 113.6 |
| C2-C3-C4 | 113.4 |
| C3-C4-O5 | 125.0 |
| C2-C6-C7 | 118.4 |
| C2-C6-C11 | 124.9 |
| C7-C6-C11 | 116.7 |
| C6-C7-C8 | 120.7 |
| C7-C8-N9 | 123.2 |
| C8-N9-C10 | 116.1 |
| N9-C10-C11 | 125.5 |
| C10-C11-C12 | 118.1 |
| C10-C11-C6 | 117.7 |

**Nc1ccc(CC(=O)CO)cc1**

| bond | length (Å) |
| --- | --- |
| N1-C2 | 1.395 |
| C2:C3 | 1.397 |
| C3:C4 | 1.386 |
| C4:C5 | 1.395 |
| C5-C6 | 1.511 |
| C6-C7 | 1.509 |
| C7=O8 | 1.213 |
| C7-C9 | 1.510 |
| C9-O10 | 1.397 |
| C5:C11 | 1.392 |
| C11:C12 | 1.389 |
| C12:C2 | 1.395 |
| N1-H13 | 1.006 |
| N1-H14 | 1.006 |
| C3-H15 | 1.082 |
| C4-H16 | 1.082 |
| C6-H17 | 1.089 |
| C6-H18 | 1.090 |
| C9-H19 | 1.094 |
| C9-H20 | 1.096 |
| O10-H21 | 0.967 |
| C11-H22 | 1.083 |
| C12-H23 | 1.082 |

| angle | value (degrees) |
| --- | --- |
| N1-C2-C3 | 120.6 |
| N1-C2-C12 | 120.7 |
| C3-C2-C12 | 118.6 |
| C2-C3-C4 | 120.6 |
| C3-C4-C5 | 121.0 |
| C4-C5-C6 | 120.3 |
| C4-C5-C11 | 118.2 |
| C6-C5-C11 | 121.5 |
| C5-C6-C7 | 109.2 |
| C6-C7-O8 | 122.6 |
| C6-C7-C9 | 117.6 |
| O8-C7-C9 | 119.7 |
| C7-C9-O10 | 111.5 |
| C5-C11-C12 | 121.2 |